Isomers (computed, isolated molecules, 298.15 K)

C9H12N4O (±0.6 kcal/mol):

isomer	ΔH relative to the lowest isomer listed (kcal/mol)
C[C@@H]1C[C@H](C(N)=O)Cc2ncnnc21	0.0
CC(=O)[C@@]12CCN[C@@H]1c1cn[nH]c1N2	22.1
O=C(NC1CCCC1)c1ccnnn1	28.8
c1nnc2c(n1)CN[C@@H]1CCOC[C@@H]21	30.9
O=C(c1cccnn1)[C@@H]1CCNCN1	32.1
c1cc(/N=N/[C@@H]2CNCOC2)ccn1	43.2
N[C@@H]1CCc2nnc(/C=N/O)cc2C1	47.7
c1nnnc2c1[C@@H]1CCOC[C@H]1NC2	48.5
CC(C)c1c(NO)ccc2[nH]nnc12	49.3
Cc1cc(CNO)cc2nnn(C)c12	51.1
C(=N/[C@@H]1CC[C@H]2CC[C@H]21)/c1nnno1	76.3
CNc1cc(C#COC)cnc1NN	76.9

C5H8O3S (±0.19 kcal/mol):

isomer	ΔH relative to the lowest isomer listed (kcal/mol)
O=C(O)[C@@H]1C[C@@H](S)CO1	0.0
O=C(O)[C@@H]1C[C@H](S)CO1	0.0

C11H15N3O6 (±0.3 kcal/mol):

isomer	ΔH relative to the lowest isomer listed (kcal/mol)
C#CN1CC[C@@]2(OC)NCN(C(=O)O)[C@@]2(C(=O)O)CO1	0.0
C#CN1CC[C@@]2(OC)NCN(C(=O)O)[C@]2(C(=O)O)CO1	2.3

C9H12OS (±0.2 kcal/mol):

isomer	ΔH relative to the lowest isomer listed (kcal/mol)
CS[C@H]1C=C[C@H](C(C)=O)C=C1	0.0
CS[C@H]1C=C[C@@H](C(C)=O)C=C1	0.2

C4H5FOS (±0.17 kcal/mol):

isomer	ΔH relative to the lowest isomer listed (kcal/mol)
C[S@@](=O)C1=C[C@H]1F	0.0
C[S@@](=O)C1=C[C@@H]1F	0.9

C11H14N4O4S2Si (±0.9 kcal/mol):

isomer	ΔH relative to the lowest isomer listed (kcal/mol)
C[Si](C)(CSc1nsc(C(=O)Nc2cnoc2)n1)CC(=O)O	0.0
C[Si](C)(C)c1cc(S(=O)(=O)C(=O)c2noc(CS)n2)cnn1	76.4

C8H11NO (±0.2 kcal/mol):

isomer	ΔH relative to the lowest isomer listed (kcal/mol)
N#C[C@H]1CC[C@H](C=O)CC1	0.0
N#C[C@H]1CC[C@@H](C=O)CC1	0.4

C13H14N2S (±0.7 kcal/mol):

isomer	ΔH relative to the lowest isomer listed (kcal/mol)
C(#C[C@@H]1NC[C@H]2CC[C@H]2S1)c1ccncc1	0.0
C=Cc1ccnnc1C#CC1CCSCC1	6.9